Isomers (calculated, gas phase, 298.15 K)

C13H15N3O4S2 (±1.3 kJ/mol):

isomer: ΔH relative to the lowest isomer listed (kJ/mol)
NS(=O)(=O)[C@@H]1Cc2nc[nH]c2C[C@@H]1S(=O)(=O)c1ccccc1: 7.8
NS(=O)(=O)[C@@H]1Cc2nc[nH]c2C[C@H]1S(=O)(=O)c1ccccc1: 0.0

C14H18ClN3O3S (±4 kJ/mol):

O=C(CC(=O)[C@@H]1C[C@H]2NCCCC[C@H]2CO1)c1snnc1Cl: 14.7
O=C(O)[C@@]1(CCO)CCC[C@H](Cl)C[C@@H](C#Cc2nc[nH]n2)S1: 0.0

C15H19N (±1.1 kJ/mol):

CC#C[C@H]1CC[C@@H](c2ccc(N)cc2)CC1: 0.1
CC#C[C@H]1CC[C@H](c2ccc(N)cc2)CC1: 0.0

C13H14N4S (±1.2 kJ/mol):

C(=N/[C@@H]1CCCSC1)/c1ccc2nnncc2c1: 41.0
C(=N\[C@@H]1CCCSC1)/c1ccc2nnncc2c1: 0.0